**Proton affinities, calculated (isolated molecules, 298.15 K, from a machine-learned potential, ±2 kJ/mol)**

OCc1ccc(F)cn1

ion formed: atom, proton affinity (kJ/mol)
OCc1ccc(F)c[nH+]1: N, 928.9

CC(=O)Oc1cccc(CCC(=O)O)c1

CC(=O)Oc1cccc(CCC(O)=[OH+])c1: O, 884.4
CC(=[OH+])Oc1cccc(CCC(=O)O)c1: O, 878.7

O=C(CBr)CC1CC1

[OH+]=C(CBr)CC1CC1: O, 828.7

FC(F)(F)C1CCCC(Br)O1

FC(F)(F)C1CCCC(Br)[OH+]1: O, 754.0

C=COCC(=C)[Si](C)(C)C

C=C[OH+]CC(=C)[Si](C)(C)C: O, 799.8

COCC(C)C(C)C

C[OH+]CC(C)C(C)C: O, 831.3

O=C(CNOCC(=O)c1cnc2cccnc2c1)Nc1nnsn1

O=C(CNOCC(=O)c1cnc2ccc[nH+]c2c1)Nc1nnsn1: N, 960.5
O=C(CNOCC(=O)c1c[nH+]c2cccnc2c1)Nc1nnsn1: N, 920.7
O=C(CNOCC(=[OH+])c1cnc2cccnc2c1)Nc1nnsn1: O, 916.7
O=C(CONCC(=[OH+])Nc1nnsn1)c1cnc2cccnc2c1: O, 915.8
O=C(CNOCC(=O)c1cnc2cccnc2c1)Nc1nsn[nH+]1: N, 911.0
O=C(C[NH2+]OCC(=O)c1cnc2cccnc2c1)Nc1nnsn1: N, 905.4
O=C(CNOCC(=O)c1cnc2cccnc2c1)Nc1nns[nH+]1: N, 878.1
O=C(CNOCC(=O)c1cnc2cccnc2c1)Nc1n[nH+]sn1: N, 836.5

CC(C)C1CC(=O)N(C=O)C1

CC(C)C1CC(=[OH+])N(C=O)C1: O, 865.7
CC(C)C1CC(=O)N(C=[OH+])C1: O, 862.5

COCC(N)CCc1ccccc1

COCC([NH3+])CCc1ccccc1: N, 975.3

O=C(O)c1cccnc1Br

O=C(O)c1ccc[nH+]c1Br: N, 899.7
OC(=[OH+])c1cccnc1Br: O, 834.3